Bonds broken and formed, computed (isolated molecules, 298.15 K, bond dissociation enthalpies in kJ/mol, ±2 kJ/mol)

C#CCCC#CC(C)=O + O (water) -> C#CCCC#CO + CC=O (acetaldehyde); broken C-C in C#CCCC#CC(C)=O 484.2, O-H in O (water) 496.4; formed C-O in C#CCCC#CO 506.4, C-H in CC=O (acetaldehyde) 372.9; ΔH 980.6 - 879.3 = 101.3 kJ/mol